## Reaction enthalpies from bond strengths (calculated, gas phase, 298.15 K, bond dissociation enthalpies in kcal/mol, ±0.4 kcal/mol)

CC(F)N=O + hydrogen peroxide, OO -> CC(O)F + O=NO; broken C-N in CC(F)N=O 40.4, O-O in hydrogen peroxide, OO 50.1; formed C-O in CC(O)F 104.2, N-O in O=NO 49.6; ΔH 90.5 - 153.8 = -63.3 kcal/mol